Tautomeric equilibria (computed, isolated molecules, 298.15 K, from a machine-learned potential, ±0.03 eV)

| tautomer A | tautomer B | ΔH (A to B) (eV) | ΔG (A to B) (eV) |
| --- | --- | --- | --- |
| CC(=O)c1cc([N+](=O)[O-])on1 | C=C(O)c1cc([N+](=O)[O-])on1 | 0.402 | 0.438 |
| Cc1nc(C=O)cc([N+](=O)[O-])n1 | C=C1N=C([N+](=O)[O-])C=C(C=O)N1 | 0.851 | 0.878 |
| Cc1nc(C=O)cc([N+](=O)[O-])n1 | C=C1N=C(C=O)C=C([N+](=O)[O-])N1 | 0.927 | 0.950 |
| O=[N+]([O-])c1ccc2ccc(O)cc2n1 | O=C1C=Cc2ccc([N+](=O)[O-])nc2C1 | 0.463 | 0.432 |
| O=[N+]([O-])c1ccc2ccc(O)cc2n1 | O=c1ccc2ccc([N+](=O)[O-])[nH]c-2c1 | 0.686 | 0.681 |
| N#CC1COC(C(N)=O)C1 | N#CC1COC(C(=N)O)C1 | 0.544 | 0.558 |
| N#CC1COC(C(N)=O)C1 | N#CC1COC(=C(N)O)C1 | 1.063 | 1.061 |
| CC(C)(C)C1CCC(=O)C(C(C)(C)C)C1 | CC(C)(C)C1=C(O)CCC(C(C)(C)C)C1 | 0.496 | 0.492 |
| CC(C)(C)C1CCC(=O)C(C(C)(C)C)C1 | CC(C)(C)C1CC=C(O)C(C(C)(C)C)C1 | 0.469 | 0.485 |
| O=Cc1nc(Cc2ccccc2)c[nH]1 | O=Cc1ncc(Cc2ccccc2)[nH]1 | 0.019 | 0.021 |
| O=Cc1nc(Cc2ccccc2)c[nH]1 | OC=C1N=CC(Cc2ccccc2)=N1 | 0.666 | 0.678 |
| O=Cc1nc(Cc2ccccc2)c[nH]1 | O=CC1N=CC(Cc2ccccc2)=N1 | 0.983 | 0.965 |
| O=Cc1nc(Cc2ccccc2)c[nH]1 | OC=c1ncc(=Cc2ccccc2)[nH]1 | 1.037 | 1.026 |